**Tautomers (calculated, isolated molecules, 298.15 K, from a machine-learned potential, ±1.7 kJ/mol)**

tautomer A: tautomer B, ΔH (A to B) (kJ/mol), ΔG (A to B) (kJ/mol)
COCC=C(S)N(C)C: COCCC(=S)N(C)C, -67.2, -70.9